# Geometry, computed (gas phase, Å, at the energy minimum)

## C[C@@H]1[C@H](C(=O)O)NC[C@@H]1C(F)F, C7H11F2NO2

23
C[C@@H]1[C@H](C(=O)O)NC[C@@H]1C(F)F
C -0.825 -0.287 0.007
H -0.834 0.249 2.100
H 1.956 0.095 -0.601
C 0.597 -2.110 -1.101
O -0.419 3.024 0.626
H 0.259 -1.889 0.956
H -0.042 0.945 -1.617
H -1.179 -0.308 -2.129
H -1.768 1.133 -1.320
H 0.780 -1.568 -2.028
O -2.394 2.141 1.173
H 1.352 0.879 2.041
F -0.482 -2.913 -1.291
H 0.477 2.632 0.591
C -0.954 0.412 -1.344
C 1.551 -0.273 0.344
H 2.364 -0.744 0.889
C -0.496 0.683 1.157
F 1.668 -2.922 -0.883
N 0.968 0.848 1.109
C 0.384 -1.229 0.095
C -1.212 2.018 1.002
H -1.750 -0.814 0.226

Rotational constants (GHz): 2.008, 0.533, 0.471

## C[C@H]1[C@H](C(=O)OCOc2nnns2)CO[C@@]1(CO)P(C)C, C11H18N3O5PS

39
C[C@H]1[C@H](C(=O)OCOc2nnns2)CO[C@@]1(CO)P(C)C
H -3.683 2.435 0.176
H 1.224 -1.518 -2.515
C 1.971 -1.595 -1.717
H 3.408 -0.748 -2.664
N -7.276 1.273 1.066
H 0.359 -0.927 1.754
C -5.207 0.563 1.050
O 3.274 -1.609 -2.259
H 0.232 1.659 -2.246
H 0.040 -2.295 0.676
C 1.732 -0.445 -0.752
O 1.950 0.777 -1.488
H -1.236 -1.136 1.031
S -6.102 -0.887 0.978
C -3.312 1.899 1.045
H 3.978 -2.139 1.894
C -1.428 1.447 -0.246
O -2.100 1.454 -1.239
H -0.336 -0.704 -1.218
C 0.031 1.113 -0.171
C -0.166 -1.239 0.852
H 3.680 -2.588 0.205
H 2.365 -2.642 1.407
P 2.861 -0.334 0.759
N -5.967 1.626 1.091
H -3.542 2.409 1.974
O -1.933 1.707 0.998
H 4.314 1.142 -0.495
H 5.160 0.338 0.828
C 0.250 -0.398 -0.343
C 3.252 -2.101 1.081
H 0.438 1.433 0.788
O -3.886 0.581 1.065
H 1.829 -2.549 -1.211
N -7.529 0.028 1.011
C 4.452 0.190 0.013
H 4.848 -0.546 -0.683
H 1.219 2.665 -1.160
C 0.837 1.661 -1.338

Rotational constants (GHz): 0.689, 0.097, 0.094

## C[C@H]1[C@@H](C(=O)OCOc2nnns2)CO[C@@]1(CO)P(C)C, C11H18N3O5PS

39
C[C@H]1[C@@H](C(=O)OCOc2nnns2)CO[C@@]1(CO)P(C)C
S 3.641 -0.665 -2.029
H 1.018 -2.361 0.765
C 2.423 2.615 -0.213
C -2.319 1.729 -0.146
H -1.601 -2.353 -2.152
H -1.745 -2.167 1.453
H 0.049 -0.912 2.592
C 3.236 0.533 -0.886
C 0.108 2.306 -0.170
H -3.935 -0.642 0.614
C -1.059 1.869 0.691
C -1.014 0.475 1.346
N 3.919 -1.122 0.371
C -0.922 -1.533 -2.383
H -2.502 -2.299 -0.138
H -1.483 -0.714 -2.827
H -0.244 -3.245 -0.125
N 3.441 0.147 0.344
H -3.202 1.900 0.476
O 0.025 2.794 -1.263
C 0.229 0.048 2.108
H 0.459 0.773 2.888
C -2.291 -1.616 0.689
H 1.321 -2.913 -0.875
H -1.165 2.639 1.458
O -3.496 -1.176 1.284
H 2.236 3.553 -0.722
C 0.556 -2.510 -0.210
O 2.769 1.714 -1.261
O 1.291 2.183 0.493
C -1.455 -0.442 0.195
H -2.336 2.391 -1.006
H -0.187 -1.883 -3.108
O -2.319 0.378 -0.622
P -0.013 -0.909 -0.918
H 1.109 -0.037 1.476
H 3.226 2.664 0.515
H -1.850 0.481 2.051
N 4.083 -1.692 -0.758

Rotational constants (GHz): 0.427, 0.226, 0.188

## C[C@H]1[C@H]([C@@H](C#N)Nc2ccccc2)[N@]1C(C)(C)CC(F)(F)F, C16H20F3N3

42
C[C@H]1[C@H]([C@@H](C#N)Nc2ccccc2)[N@]1C(C)(C)CC(F)(F)F
C 1.499 1.199 2.166
H -2.396 -4.472 1.944
C -3.572 -3.558 0.395
C -2.370 -2.034 -1.048
C -1.194 -2.264 -0.331
F 2.210 -0.929 1.369
H -0.310 -3.335 1.308
H 1.910 3.556 0.953
H -4.489 -4.057 0.674
N 0.010 -1.653 -0.677
C -0.068 -0.784 -2.923
F 2.326 -0.540 3.481
H 0.719 -1.672 0.035
C -2.396 -3.790 1.106
H -0.853 0.170 -1.262
H -0.885 0.266 0.895
N 1.559 1.329 -0.253
H -4.447 -2.496 -1.248
C -3.547 -2.681 -0.679
C 0.867 3.245 0.987
N -0.129 -1.005 -4.056
H 2.162 2.432 -3.427
C 1.605 -0.285 2.383
C 1.292 0.339 -1.290
F 0.415 -0.880 2.554
C 0.763 1.721 0.920
C 2.344 2.495 -2.355
H -1.240 1.815 0.102
C -1.220 -3.153 0.750
H 2.523 1.571 2.136
C 0.015 -0.457 -1.480
H 2.177 -0.227 -1.562
C -0.718 1.339 0.932
H 1.020 1.593 3.063
H 0.345 3.697 0.145
C 1.258 1.794 -1.593
H -1.172 1.709 1.852
H 3.306 2.038 -2.133
H -2.377 -1.380 -1.908
H 0.416 3.618 1.906
H 0.252 2.179 -1.754
H 2.392 3.548 -2.077

Rotational constants (GHz): 0.348, 0.239, 0.170

## C[C@H]1[C@H]([C@@H](C#N)Nc2ccccc2)[N@@]1C(C)(C)CC(F)(F)F, C16H20F3N3

42
C[C@H]1[C@H]([C@@H](C#N)Nc2ccccc2)[N@@]1C(C)(C)CC(F)(F)F
C -0.274 1.624 -0.019
C 2.023 1.855 0.830
C -1.623 -1.798 -0.558
H -1.084 -1.041 -3.906
F 1.017 -1.910 1.086
N -1.491 1.536 2.326
C 4.004 3.152 2.330
F -0.011 -3.024 2.608
C -3.109 -1.435 -0.621
H 2.645 4.810 2.367
C -1.337 -2.949 -1.516
C 3.219 1.201 1.148
C 4.196 1.845 1.889
H 0.905 3.686 1.071
H -1.504 -1.288 1.536
H 0.520 0.199 -2.337
N -0.693 -0.698 -0.863
H -1.796 -3.868 -1.155
H -2.086 -2.919 1.230
H -1.751 -2.727 -2.498
C -0.940 1.620 1.312
C -1.077 0.692 -0.913
N 1.091 1.184 0.032
H -2.136 0.931 -0.949
C -1.357 -2.172 0.913
H -0.268 -3.118 -1.619
H 4.766 3.652 2.909
H 3.371 0.185 0.807
H -0.329 2.640 -0.415
H 5.112 1.322 2.125
C -0.013 -2.740 1.298
C -0.529 0.027 -2.123
H -2.439 -0.213 -3.131
H 1.133 0.175 0.099
C -1.377 -0.149 -3.354
H -1.225 0.708 -4.010
C 2.816 3.799 2.023
F 0.273 -3.883 0.657
H -3.407 -1.114 -1.616
H -3.703 -2.312 -0.368
H -3.357 -0.648 0.093
C 1.825 3.160 1.282

Rotational constants (GHz): 0.408, 0.193, 0.162

## C[C@H]1[C@H]2[C@H](OC(F)(F)F)c3nncnc3[C@@]2([N+](=O)[O-])C[C@@H]1C(F)F, C12H11F5N4O3

35
C[C@H]1[C@H]2[C@H](OC(F)(F)F)c3nncnc3[C@@]2([N+](=O)[O-])C[C@@H]1C(F)F
C -1.781 0.774 0.151
C -1.674 -0.183 -0.844
F 2.442 0.042 -3.437
C 2.693 0.021 -2.102
N -1.059 -2.509 -0.295
C 1.398 0.064 -1.338
H 0.275 -1.298 1.449
H 0.910 1.014 -1.580
H 1.069 -2.046 -1.664
H 3.289 -0.867 -1.886
H -4.041 0.885 -2.705
F -1.659 -0.059 4.539
C 0.165 -0.537 0.681
C -3.349 0.817 -1.878
C -0.532 -1.121 -0.591
N -2.670 1.754 0.107
H 2.096 1.004 1.979
C 0.501 -1.116 -1.708
O -2.240 -2.608 -0.013
F 0.324 -0.065 3.690
C -0.769 0.569 1.234
C 2.151 1.127 0.898
O -1.483 0.118 2.399
N -2.450 -0.176 -1.909
C 1.562 -0.080 0.183
C -0.917 0.437 3.574
H -0.245 1.490 1.475
H 1.631 2.047 0.628
H 3.195 1.258 0.625
H 2.226 -0.935 0.348
N -3.490 1.762 -0.943
H 0.035 -1.030 -2.687
O -0.249 -3.420 -0.301
F -0.806 1.755 3.748
F 3.453 1.113 -1.827

Rotational constants (GHz): 0.294, 0.195, 0.164